Enthalpies of isomers of C8H13OP, computed (gas phase, 298.15 K, ±0.2 kcal/mol)

isomer: enthalpy above the lowest of these (kcal/mol)
CC#C[C@@H](O)/C=C/P(C)C: 0.0
CC#C[C@@H](O)/C=C\P(C)C: 1.3